Computed enthalpies of isomers of C14H26N2O (isolated molecules, 298.15 K, ±0.012 eV)

isomer: ΔH relative to the lowest isomer listed (eV)
CN(C)[C@H]1C[C@H]2C[C@H]3CNC[C@H]3C[C@@H]2C[C@@H]1O: 0.000
CN(C)[C@H]1C[C@H]2C[C@@H]3CNC[C@@H]3C[C@@H]2C[C@@H]1O: 0.004
CN(C)[C@H]1C[C@H]2C[C@H]3CNC[C@H]3C[C@@H]2C[C@H]1O: 0.044
CN(C)[C@H]1C[C@H]2C[C@H]3CNC[C@@H]3C[C@H]2C[C@H]1O: 0.411